## Bond dissociation enthalpies, computed (isolated molecules, 298.15 K, some bonds left out, ±2 kJ/mol)

### CC(CCC#N)N=[N+]=[N-]

bond: radicals formed | bond dissociation enthalpy (kJ/mol)
C-N: C[CH]CCC#N + [N]=[N+]=[N-] | 308
C-C: C[CH]N=[N+]=[N-] + [CH2]CC#N | 347
C-C: [CH3] (methyl radical) + N#CCC[CH]N=[N+]=[N-] | 349
C-C: [CH2]C(C)N=[N+]=[N-] + [CH2]C#N | 356
C-H: C[C](CCC#N)N=[N+]=[N-] + [H] (hydrogen atom) | 379
C-H: CC(C[CH]C#N)N=[N+]=[N-] + [H] (hydrogen atom) | 394
C-H: CC([CH]CC#N)N=[N+]=[N-] + [H] (hydrogen atom) | 428
C-H: [CH2]C(CCC#N)N=[N+]=[N-] + [H] (hydrogen atom) | 431
C-C: [CH2]CC(C)N=[N+]=[N-] + [C]#N | 509

### CC(CCC=O)C1CC1

C-C: [CH2]C(C)C1CC1 + [CH2]C=O | 347
C-C: [CH2]CC(C)C1CC1 + [CH]=O (formyl radical) | 351
C-C: C[CH]C1CC1 + [CH2]CC=O | 362
C-C: [CH3] (methyl radical) + O=CCC[CH]C1CC1 | 364
C-H: CC(CC[C]=O)C1CC1 + [H] (hydrogen atom) | 373
C-H: CC(C[CH]C=O)C1CC1 + [H] (hydrogen atom) | 378
C-H: C[C](CCC=O)C1CC1 + [H] (hydrogen atom) | 405
C-C: C[CH]CCC=O + [CH]1CC1 | 408
C-H: CC([CH]CC=O)C1CC1 + [H] (hydrogen atom) | 416
C-H: [CH2]C(CCC=O)C1CC1 + [H] (hydrogen atom) | 426
C-H: CC(CCC=O)[C]1CC1 + [H] (hydrogen atom) | 445
C-H: CC(CCC=O)C1[CH]C1 + [H] (hydrogen atom) | 454

### CC(CCCN)C(=O)O

C-C: C[CH]C(=O)O + [CH2]CCN | 342
C-C: [CH2]CC(C)C(=O)O + [CH2]N | 343
C-C: [CH3] (methyl radical) + NCCC[CH]C(=O)O | 347
C-N: [CH2]CCC(C)C(=O)O + [NH2] (amino radical) | 357
C-H: C[C](CCCN)C(=O)O + [H] (hydrogen atom) | 372
C-C: [CH2]C(C)C(=O)O + [CH2]CN | 376
C-C: C[CH]CCCN + O=[C]O | 382
C-H: CC(CC[CH]N)C(=O)O + [H] (hydrogen atom) | 385
C-H: CC([CH]CCN)C(=O)O + [H] (hydrogen atom) | 407
C-H: CC(C[CH]CN)C(=O)O + [H] (hydrogen atom) | 413
N-H: CC(CCC[NH])C(=O)O + [H] (hydrogen atom) | 414
C-H: [CH2]C(CCCN)C(=O)O + [H] (hydrogen atom) | 428
O-H: CC(CCCN)C([O])=O + [H] (hydrogen atom) | 455
C-O: CC([C]=O)CCCN + [OH] (hydroxyl radical) | 457

### CC(CCCN)C(N)=O

C-C: [CH3] (methyl radical) + NCCC[CH]C(N)=O | 342
C-C: [CH2]CC(C)C(N)=O + [CH2]N | 346
C-C: C[CH]C(N)=O + [CH2]CCN | 347
C-N: [CH2]CCC(C)C(N)=O + [NH2] (amino radical) | 361
C-C: C[CH]CCCN + N[C]=O | 362
C-C: [CH2]C(C)C(N)=O + [CH2]CN | 379
C-H: CC(CC[CH]N)C(N)=O + [H] (hydrogen atom) | 381
C-H: C[C](CCCN)C(N)=O + [H] (hydrogen atom) | 381
C-H: CC([CH]CCN)C(N)=O + [H] (hydrogen atom) | 402
C-H: CC(C[CH]CN)C(N)=O + [H] (hydrogen atom) | 409
C-N: CC([C]=O)CCCN + [NH2] (amino radical) | 415
N-H: CC(CCC[NH])C(N)=O + [H] (hydrogen atom) | 416
C-H: [CH2]C(CCCN)C(N)=O + [H] (hydrogen atom) | 423
N-H: CC(CCCN)C([NH])=O + [H] (hydrogen atom) | 470

### CC(CCCN)C1CC1

C-C: [CH2]CC(C)C1CC1 + [CH2]N | 341
C-N: [CH2]CCC(C)C1CC1 + [NH2] (amino radical) | 357
C-C: C[CH]C1CC1 + [CH2]CCN | 359
C-C: [CH3] (methyl radical) + NCCC[CH]C1CC1 | 362
C-C: [CH2]C(C)C1CC1 + [CH2]CN | 372
C-H: CC(CC[CH]N)C1CC1 + [H] (hydrogen atom) | 384
C-H: C[C](CCCN)C1CC1 + [H] (hydrogen atom) | 401
C-C: C[CH]CCCN + [CH]1CC1 | 406
C-H: CC(C[CH]CN)C1CC1 + [H] (hydrogen atom) | 413
C-H: CC([CH]CCN)C1CC1 + [H] (hydrogen atom) | 414
N-H: CC(CCC[NH])C1CC1 + [H] (hydrogen atom) | 415
C-H: [CH2]C(CCCN)C1CC1 + [H] (hydrogen atom) | 426
C-H: CC(CCCN)[C]1CC1 + [H] (hydrogen atom) | 445
C-H: CC(CCCN)C1[CH]C1 + [H] (hydrogen atom) | 454

### CC(CCCN)N(C)C

C-N: C[N]C(C)CCCN + [CH3] (methyl radical) | 320
C-N: C[CH]CCCN + C[N]C | 323
C-C: C[CH]N(C)C + [CH2]CCN | 335
C-C: [CH3] (methyl radical) + CN(C)[CH]CCCN | 338
C-C: [CH2]CC(C)N(C)C + [CH2]N | 342
C-N: [CH2]CCC(C)N(C)C + [NH2] (amino radical) | 358
C-C: [CH2]C(C)N(C)C + [CH2]CN | 372
C-H: CC(CC[CH]N)N(C)C + [H] (hydrogen atom) | 382
C-H: [CH2]N(C)C(C)CCCN + [H] (hydrogen atom) | 382
C-H: C[C](CCCN)N(C)C + [H] (hydrogen atom) | 384
C-H: CC(C[CH]CN)N(C)C + [H] (hydrogen atom) | 411
C-H: CC([CH]CCN)N(C)C + [H] (hydrogen atom) | 411
N-H: CC(CCC[NH])N(C)C + [H] (hydrogen atom) | 413
C-H: [CH2]C(CCCN)N(C)C + [H] (hydrogen atom) | 425

### CC(CCCN)ON=O

N-O: CC([O])CCCN + [N]=O | 179
C-O: C[CH]CCCN + [O]N=O | 260
C-C: [CH2]CC(C)ON=O + [CH2]N | 345
C-N: [CH2]CCC(C)ON=O + [NH2] (amino radical) | 359
C-C: [CH3] (methyl radical) + NCCC[CH]ON=O | 371
C-C: [CH2]C(C)ON=O + [CH2]CN | 381
C-H: CC(CC[CH]N)ON=O + [H] (hydrogen atom) | 384
C-H: CC(C[CH]CN)ON=O + [H] (hydrogen atom) | 414
N-H: CC(CCC[NH])ON=O + [H] (hydrogen atom) | 417
C-H: CC([CH]CCN)ON=O + [H] (hydrogen atom) | 418
C-H: [CH2]C(CCCN)ON=O + [H] (hydrogen atom) | 431

### CC(CCCN)[N+](=O)[O-]

C-N: C[CH]CCCN + O=[N+][O-] | 268
C-C: [CH2]CC(C)[N+](=O)[O-] + [CH2]N | 347
C-N: [CH2]CCC(C)[N+](=O)[O-] + [NH2] (amino radical) | 361
C-C: [CH3] (methyl radical) + NCCC[CH][N+](=O)[O-] | 366
C-C: C[CH][N+](=O)[O-] + [CH2]CCN | 367
C-C: [CH2]C(C)[N+](=O)[O-] + [CH2]CN | 384
C-H: CC(CC[CH]N)[N+](=O)[O-] + [H] (hydrogen atom) | 386
C-H: C[C](CCCN)[N+](=O)[O-] + [H] (hydrogen atom) | 391
C-H: CC(C[CH]CN)[N+](=O)[O-] + [H] (hydrogen atom) | 413
C-H: CC([CH]CCN)[N+](=O)[O-] + [H] (hydrogen atom) | 416
N-H: CC(CCC[NH])[N+](=O)[O-] + [H] (hydrogen atom) | 420
C-H: [CH2]C(CCCN)[N+](=O)[O-] + [H] (hydrogen atom) | 430